Calculated proton affinities (isolated molecules, 298.15 K, ±1.8 kJ/mol)

COCCO[SiH2]C1CO1:

ion formed: atom | proton affinity (kJ/mol)
- COCCO[SiH2]C1C[OH+]1: O | 910
- C[OH+]CCO[SiH2]C1CO1: O | 909
- COCC[OH+][SiH2]C1CO1: O | 853

COCCO[SiH2]O:

- C[OH+]CCO[SiH2]O: O | 862
- COCC[OH+][SiH2]O: O | 827

COCCO[SiH2]S(C)(=O)=O:

- COCCO[SiH2]S(C)(=O)=[OH+]: O | 906
- C[OH+]CCO[SiH2]S(C)(=O)=O: O | 905

COCCO[SiH3]:

- C[OH+]CCO[SiH3]: O | 835
- COCC[OH+][SiH3]: O | 830

COC[SiH2]OC:

- CO[SiH2]C[OH+]C: O | 847
- COC[SiH2][OH+]C: O | 840

COC[SiH2]OCCC(C)=O:

- C[OH+]C[SiH2]OCCC(C)=O: O | 915

COC[SiH2]OCN:

- COC[SiH2]OC[NH3+]: N | 947

COC[SiH2]OCc1ccc(F)cc1:

- C[OH+]C[SiH2]OCc1ccc(F)cc1: O | 855
- COC[SiH2][OH+]Cc1ccc(F)cc1: O | 850

CO[SiH2]Br:

- C[OH+][SiH2]Br: O | 764

CO[SiH2]C(=O)O:

- CO[SiH2]C(O)=[OH+]: O | 823
- C[OH+][SiH2]C(=O)O: O | 799

CO[SiH2]C(C)=O:

- CO[SiH2]C(C)=[OH+]: O | 849
- C[OH+][SiH2]C(C)=O: O | 825

CO[SiH2]C(C)C:

- C[OH+][SiH2]C(C)C: O | 813